**Bond lengths and angles of O/N=C/O[C@@H]1SCC[C@]1(F)/C=N/[C@@H]1CN[C@H]2CCN[C@H]2C1, computed (isolated molecules, atoms numbered as in the SMILES, hydrogens last)**

bond: length (Å)
O1-N2: 1.404
N2=C3: 1.270
C3-O4: 1.348
O4-C5: 1.435
C5-S6: 1.800
S6-C7: 1.825
C7-C8: 1.522
C8-C9: 1.518
C9-F10: 1.379
C9-C11: 1.506
C11=N12: 1.263
N12-C13: 1.470
C13-C14: 1.528
C14-N15: 1.463
N15-C16: 1.466
C16-C17: 1.536
C17-C18: 1.545
C18-N19: 1.478
N19-C20: 1.464
C20-C21: 1.529
C9-C5: 1.542
C21-C13: 1.522
C20-C16: 1.544

angle: value (degrees)
O1-N2-C3: 110.5
N2-C3-O4: 122.5
C3-O4-C5: 117.1
O4-C5-S6: 108.5
O4-C5-C9: 111.5
S6-C5-C9: 105.8
C5-S6-C7: 94.7
S6-C7-C8: 106.1
C7-C8-C9: 106.3
C8-C9-F10: 108.5
C8-C9-C11: 113.0
C8-C9-C5: 105.7
F10-C9-C11: 109.6
F10-C9-C5: 106.0